Computed conformers (gas phase, atoms numbered as in the SMILES, hydrogens last, machine-learned potential, ±0.1 kcal/mol)

C1C[C@H]2Cc3nnoc3C[C@H]2CN1

conformer: shape, energy above the lowest (kcal/mol)
- 1: C4 on C3 equatorial; C10 on C11 axial, 0.00
- 2: C4 on C3 axial; C10 on C11 equatorial, 0.75
- 3: differs in other angles, 4.86
- 4: differs in other angles, 5.41
- 5: differs in other angles, 5.80

C1C[C@H]2Cc3nnoc3C[C@@H]2CN1

- 1: C4 on C3 equatorial; C10 on C11 equatorial, 0.00
- 2: differs in other angles, 6.71

Cc1ccc(CC(=O)[C@H](C)O)cc1

- 1: C4-C5-C6-C7 -63°; C5-C6-C7-O8 123°; C6-C7-C9-C10 -58°; C7-C9-O11-H25 -3°; hydrogen bond O11-H···O8 1.98 Å, 0.00
- 2: C4-C5-C6-C7 114°; C5-C6-C7-O8 118°; C6-C7-C9-C10 -59°; C7-C9-O11-H25 -2°; hydrogen bond O11-H···O8 1.98 Å, 0.06
- 3: C4-C5-C6-C7 50°; C5-C6-C7-O8 -87°; C6-C7-C9-C10 -58°; C7-C9-O11-H25 -2°; hydrogen bond O11-H···O8 1.99 Å, 0.12
- 4: C4-C5-C6-C7 -126°; C5-C6-C7-O8 -84°; C6-C7-C9-C10 -58°; C7-C9-O11-H25 0°; hydrogen bond O11-H···O8 1.99 Å, 0.13
- 5: C4-C5-C6-C7 -69°; C5-C6-C7-O8 39°; C6-C7-C9-C10 -59°; C7-C9-O11-H25 -1°; hydrogen bond O11-H···O8 1.99 Å, 1.03

CP(C)[C@H]1CC[C@H]2NCC[C@H](/C=N\O)[C@H]2C1

- 1: C1-P2-C4-C5 168°; C10-C11-C12-N13 160°; C12-N13-O14-H36 -178°; P2 on C4 equatorial; N8 on C7 axial; C11 on C15 equatorial; C6 on C7 equatorial; C12 on C11 axial; C16 on C15 axial, 0.00
- 2: C1-P2-C4-C5 -81°; C10-C11-C12-N13 76°; C12-N13-O14-H36 178°; P2 on C4 equatorial; N8 on C7 axial; C11 on C15 equatorial; C6 on C7 equatorial; C12 on C11 axial; C16 on C15 axial, 1.00
- 3: C1-P2-C4-C5 163°; C10-C11-C12-N13 91°; C12-N13-O14-H36 178°, 6.43
- 4: C1-P2-C4-C5 -84°; C10-C11-C12-N13 125°; C12-N13-O14-H36 -178°, 7.14

CP(C)[C@H]1CC[C@H]2NCC[C@@H](/C=N\O)[C@H]2C1

- 1: C1-P2-C4-C5 169°; C10-C11-C12-N13 -156°; C12-N13-O14-H36 178°; P2 on C4 equatorial; N8 on C7 axial; C11 on C15 equatorial; C6 on C7 equatorial; C12 on C11 equatorial; C16 on C15 axial, 0.00
- 2: C1-P2-C4-C5 -80°; C10-C11-C12-N13 -156°; C12-N13-O14-H36 178°; P2 on C4 equatorial; N8 on C7 axial; C11 on C15 equatorial; C6 on C7 equatorial; C12 on C11 equatorial; C16 on C15 axial, 0.76
- 3: C1-P2-C4-C5 54°; C10-C11-C12-N13 -155°; C12-N13-O14-H36 178°; P2 on C4 equatorial; N8 on C7 axial; C11 on C15 equatorial; C6 on C7 equatorial; C12 on C11 equatorial; C16 on C15 axial, 0.91
- 4: C1-P2-C4-C5 -49°; C10-C11-C12-N13 -80°; C12-N13-O14-H36 -178°; P2 on C4 equatorial; N8 on C7 axial; C11 on C15 equatorial; C6 on C7 equatorial; C12 on C11 equatorial; C16 on C15 axial, 1.70

CC#CC[C@H](Br)C(F)F

- 1: C3-C4-C5-Br6 65°; C4-C5-C7-F8 -173°, 0.00
- 2: C3-C4-C5-Br6 -175°; C4-C5-C7-F8 62°, 0.20
- 3: C3-C4-C5-Br6 -67°; C4-C5-C7-F8 -66°, 0.25
- 4: C3-C4-C5-Br6 -169°; C4-C5-C7-F8 -72°, 1.58
- 5: C3-C4-C5-Br6 -67°; C4-C5-C7-F8 60°, 1.75